**Acidities of N#Cc1ccc(CC(N)C2CO2)cc1 (computed, gas phase, 298.15 K, from a machine-learned potential, ±0.6 kcal/mol)**

| ion formed | atom | deprotonation enthalpy (kcal/mol) |
| --- | --- | --- |
| N#Cc1ccc(CC([NH-])C2CO2)cc1 | N | 375.4 |